## Enthalpies of isomers (calculated, gas phase, 298.15 K, ±0.3 kcal/mol)

### C19H30N4O

| isomer | relative enthalpy (kcal/mol) |
| --- | --- |
| CC(C)[C@@H]1N[C@@H](C(=O)c2n[nH]c3c2CCCC3)C[C@@H]2NCCC[C@H]21 | 0.0 |
| CC(C)[C@@H]1N[C@@H](C(=O)c2n[nH]c3c2CCCC3)C[C@@H]2NCCC[C@@H]21 | 2.6 |
| CC(C)[C@@H]1N[C@H](C(=O)c2n[nH]c3c2CCCC3)C[C@@H]2NCCC[C@@H]21 | 3.3 |
| CC(C)[C@@H]1N[C@@H](C(=O)c2n[nH]c3c2CCCC3)C[C@H]2NCCC[C@H]21 | 7.4 |

### C13H15F3O

| isomer | relative enthalpy (kcal/mol) |
| --- | --- |
| CC(C)/C=C/[C@@H](O)c1ccc(C(F)(F)F)cc1 | 0.0 |
| CC(C)/C=C\[C@@H](O)c1ccc(C(F)(F)F)cc1 | 1.8 |

### C12H15N7O4

| isomer | relative enthalpy (kcal/mol) |
| --- | --- |
| CCOc1ccc(NC(C)=O)nc1/N=C(\NC)Oc1nnno1 | 0.0 |
| CCOc1ccc(NC(C)=O)nc1/N=C(/NC)Oc1nnno1 | 1.4 |

### C4H4N8O

| isomer | relative enthalpy (kcal/mol) |
| --- | --- |
| Nc1nonc1/C=N/c1nn[nH]n1 | 0.0 |
| Nc1nonc1/C=N\c1nn[nH]n1 | 9.4 |

### C5H9BN2O4

| isomer | relative enthalpy (kcal/mol) |
| --- | --- |
| C=C[C@@H](N/C=C\B(O)O)[N+](=O)[O-] | 0.0 |
| C=C[C@@H](N/C=C/B(O)O)[N+](=O)[O-] | 0.4 |

### C14H14FN3OS

| isomer | relative enthalpy (kcal/mol) |
| --- | --- |
| NN(C(=O)c1ccc2cnccc2c1)[C@@H]1CS[C@@H](F)C1 | 0.0 |
| NN(C(=O)c1ccc2cnccc2c1)[C@@H]1CS[C@H](F)C1 | 2.1 |

### C13H19Cl2OPS

| isomer | relative enthalpy (kcal/mol) |
| --- | --- |
| C#C[C@@]1(Cl)C[C@H](P(C)C)[C@@H]2C[C@H](S)OC[C@@H](Cl)[C@@H]21 | 0.0 |
| C#C[C@@]1(Cl)C[C@H](P(C)C)[C@@H]2C[C@H](S)OC[C@H](Cl)[C@@H]21 | 0.3 |
| C#C[C@@]1(Cl)C[C@@H](P(C)C)[C@H]2C[C@H](S)OC[C@H](Cl)[C@H]21 | 0.5 |
| C#C[C@@]1(Cl)C[C@H](P(C)C)[C@@H]2C[C@@H](S)OC[C@H](Cl)[C@@H]21 | 2.8 |

### C14H22N2O3S2

| isomer | relative enthalpy (kcal/mol) |
| --- | --- |
| Cc1cc(C[C@@H](O)S(=O)(=O)N[C@@H]2CC[C@@H](C)N2)ccc1S | 0.0 |
| Cc1cc(C[C@@H](O)S(=O)(=O)N[C@H]2CC[C@@H](C)N2)ccc1S | 3.3 |
| Cc1cc(C[C@@H](O)S(=O)(=O)N[C@@H]2CC[C@H](C)N2)ccc1S | 3.5 |
| Cc1cc(C[C@@H](O)S(=O)(=O)N[C@H]2CC[C@H](C)N2)ccc1S | 3.7 |